**Conformers (computed, gas phase, atoms numbered as in the SMILES, hydrogens last, from a machine-learned potential, ±0.1 kcal/mol)**

**NC[C@@H](N)CCCl**

| conformer | shape | ΔE (kcal/mol) |
| --- | --- | --- |
| 1 | H8-N1-C2-C3 74°; N1-C2-C3-N4 62°; C2-C3-N4-H13 -160°; C2-C3-C5-C6 -172°; C3-C5-C6-Cl7 -59° | 0.00 |
| 2 | H8-N1-C2-C3 56°; N1-C2-C3-N4 -67°; C2-C3-N4-H13 171°; C2-C3-C5-C6 51°; C3-C5-C6-Cl7 60° | 0.75 |
| 3 | H8-N1-C2-C3 75°; N1-C2-C3-N4 58°; C2-C3-N4-H13 -47°; C2-C3-C5-C6 173°; C3-C5-C6-Cl7 -180° | 1.05 |
| 4 | H8-N1-C2-C3 -77°; N1-C2-C3-N4 57°; C2-C3-N4-H13 -68°; C2-C3-C5-C6 170°; C3-C5-C6-Cl7 -70° | 1.58 |
| 5 | H8-N1-C2-C3 176°; N1-C2-C3-N4 175°; C2-C3-N4-H13 -64°; C2-C3-C5-C6 171°; C3-C5-C6-Cl7 -67° | 1.79 |

**CCO[C@@]1(S(=O)(=O)N[C@@H]2Cc3nc(F)cnc32)CC[C@@H](OC)N1**

| conformer | shape | ΔE (kcal/mol) |
| --- | --- | --- |
| 1 | C1-C2-O3-C4 -108°; C2-O3-C4-S5 178°; O3-C4-S5-O6 64°; C4-S5-N8-C9 -90°; S5-N8-C9-C10 -158°; hydrogen bond N23-H···N16 2.18 Å | 0.00 |
| 2 | C1-C2-O3-C4 175°; C2-O3-C4-S5 162°; O3-C4-S5-O6 -64°; C4-S5-N8-C9 125°; S5-N8-C9-C10 53° | 1.19 |
| 3 | C1-C2-O3-C4 177°; C2-O3-C4-S5 178°; O3-C4-S5-O6 55°; C4-S5-N8-C9 96°; S5-N8-C9-C10 -106° | 1.58 |
| 4 | C1-C2-O3-C4 -178°; C2-O3-C4-S5 178°; O3-C4-S5-O6 -168°; C4-S5-N8-C9 -158°; S5-N8-C9-C10 -71° | 2.21 |
| 5 | C1-C2-O3-C4 -112°; C2-O3-C4-S5 177°; O3-C4-S5-O6 80°; C4-S5-N8-C9 -61°; S5-N8-C9-C10 -78° | 3.04 |

**CCO[C@@]1(S(=O)(=O)N[C@H]2Cc3nc(F)cnc32)CC[C@H](OC)N1**

| conformer | shape | ΔE (kcal/mol) |
| --- | --- | --- |
| 1 | C1-C2-O3-C4 -161°; C2-O3-C4-S5 -65°; O3-C4-S5-O6 -60°; C4-S5-N8-C9 94°; S5-N8-C9-C10 77° | 0.00 |
| 2 | C1-C2-O3-C4 156°; C2-O3-C4-S5 -85°; O3-C4-S5-O6 53°; C4-S5-N8-C9 -81°; S5-N8-C9-C10 107° | 0.53 |
| 3 | C1-C2-O3-C4 -55°; C2-O3-C4-S5 -57°; O3-C4-S5-O6 45°; C4-S5-N8-C9 64°; S5-N8-C9-C10 148°; hydrogen bond N23-H···N16 2.24 Å | 1.77 |
| 4 | C1-C2-O3-C4 177°; C2-O3-C4-S5 84°; O3-C4-S5-O6 162°; C4-S5-N8-C9 -79°; S5-N8-C9-C10 -157° | 2.84 |

**O=C(O)COC(=S)CBr**

| conformer | shape | ΔE (kcal/mol) |
| --- | --- | --- |
| 1 | O1-C2-O3-H10 0°; O1-C2-C4-O5 9°; C2-C4-O5-C6 76°; C4-O5-C6-S7 1°; O5-C6-C8-Br9 -72° | 0.00 |
| 2 | O1-C2-O3-H10 0°; O1-C2-C4-O5 9°; C2-C4-O5-C6 75°; C4-O5-C6-S7 3°; O5-C6-C8-Br9 75° | 0.80 |
| 3 | O1-C2-O3-H10 3°; O1-C2-C4-O5 -167°; C2-C4-O5-C6 73°; C4-O5-C6-S7 1°; O5-C6-C8-Br9 76° | 1.08 |
| 4 | O1-C2-O3-H10 0°; O1-C2-C4-O5 4°; C2-C4-O5-C6 -177°; C4-O5-C6-S7 3°; O5-C6-C8-Br9 77° | 1.61 |
| 5 | O1-C2-O3-H10 1°; O1-C2-C4-O5 -158°; C2-C4-O5-C6 -174°; C4-O5-C6-S7 3°; O5-C6-C8-Br9 75° | 2.21 |

**C=C(/C=C/C)SC**

| conformer | shape | ΔE (kcal/mol) |
| --- | --- | --- |
| 1 | C1-C2-C3-C4 169°; C1-C2-S6-C7 115° | 0.00 |
| 2 | C1-C2-C3-C4 45°; C1-C2-S6-C7 -136° | 1.19 |
| 3 | C1-C2-C3-C4 -43°; C1-C2-S6-C7 -147° | 3.23 |

**C=C(/C=C\C)SC**

| conformer | shape | ΔE (kcal/mol) |
| --- | --- | --- |
| 1 | C1-C2-C3-C4 51°; C1-C2-S6-C7 -136° | 0.00 |
| 2 | C1-C2-C3-C4 60°; C1-C2-S6-C7 157° | 1.72 |
| 3 | C1-C2-C3-C4 -54°; C1-C2-S6-C7 -150° | 1.78 |